Calculated vibrations (isolated molecules, harmonic)

**C[Si](C)(CS(N)(=O)=O)c1ncccc1NS(=O)(=O)C1CCCCC1, C14H25N3O4S2Si**

Harmonic vibrations (cm^-1): 21, 25, 33, 37, 54, 80, 87, 95, 114, 131, 142, 163, 172, 175, 181, 190, 198, 199, 214, 234, 250, 262, 278, 283, 301, 315, 335, 342, 384, 409, 416, 431, 439, 445, 462, 491, 492, 525, 543, 545, 590, 616, 630, 635, 657, 689, 705, 714, 729, 766, 770, 778, 800, 807, 810, 817, 840, 849, 852, 870, 876, 912, 915, 921, 936, 943, 953, 997, 1035, 1054, 1072, 1076, 1096, 1098, 1103, 1115, 1126, 1151, 1158, 1166, 1180, 1190, 1211, 1228, 1251, 1252, 1291, 1293, 1302, 1304, 1307, 1320, 1327, 1368, 1371, 1377, 1379, 1390, 1391, 1395, 1422, 1425, 1454, 1459, 1467, 1476, 1481, 1491, 1492, 1496, 1501, 1513, 1516, 1594, 1606, 1626, 3020, 3023, 3026, 3028, 3030, 3033, 3034, 3045, 3053, 3080, 3082, 3086, 3096, 3108, 3111, 3117, 3119, 3130, 3133, 3174, 3202, 3228, 3440, 3529, 3642
Zero-point energy: 1045.7 kJ/mol
Entropy at 298.15 K (vibrations below 60 cm^-1 counted as 60): 712.8 J/(mol K)
Rotational constants (GHz): 0.248, 0.160, 0.121

**C[Si](C)(CS)[C@@H]1CCOC[C@H]1/C=N\O, C9H19NO2SSi**

Harmonic vibrations (cm^-1): 26, 41, 69, 81, 109, 116, 127, 162, 165, 171, 180, 207, 214, 220, 227, 246, 310, 329, 364, 377, 429, 438, 467, 565, 581, 599, 653, 662, 692, 699, 738, 772, 788, 805, 836, 849, 862, 900, 904, 920, 927, 957, 994, 1025, 1069, 1086, 1111, 1136, 1145, 1171, 1189, 1209, 1224, 1266, 1290, 1294, 1299, 1312, 1335, 1341, 1367, 1381, 1386, 1402, 1422, 1439, 1460, 1467, 1468, 1472, 1478, 1496, 1507, 1708, 2709, 2959, 2962, 2973, 3023, 3025, 3038, 3038, 3088, 3089, 3091, 3102, 3104, 3106, 3107, 3111, 3122, 3150, 3841
Zero-point energy: 720.0 kJ/mol
Entropy at 298.15 K (vibrations below 60 cm^-1 counted as 60): 560.5 J/(mol K)
Rotational constants (GHz): 0.661, 0.403, 0.295

**C[Si](C)(C[N+](=O)[O-])[C@@H]1[C@H](N)CCCN1CN, C9H22N4O2Si**

Harmonic vibrations (cm^-1): 27, 57, 70, 88, 96, 102, 134, 148, 157, 160, 188, 193, 195, 212, 224, 240, 244, 267, 303, 342, 367, 374, 441, 465, 474, 522, 582, 602, 664, 685, 702, 711, 717, 733, 779, 798, 801, 839, 847, 852, 864, 874, 889, 912, 928, 942, 988, 1002, 1016, 1037, 1048, 1084, 1124, 1150, 1165, 1181, 1194, 1218, 1224, 1250, 1257, 1288, 1293, 1296, 1319, 1342, 1360, 1366, 1372, 1403, 1407, 1410, 1416, 1432, 1441, 1455, 1466, 1470, 1477, 1485, 1493, 1504, 1520, 1590, 1643, 1655, 2928, 2933, 3010, 3020, 3033, 3035, 3041, 3051, 3061, 3068, 3091, 3098, 3102, 3114, 3120, 3130, 3132, 3178, 3489, 3505, 3578, 3590
Zero-point energy: 861.1 kJ/mol
Entropy at 298.15 K (vibrations below 60 cm^-1 counted as 60): 582.4 J/(mol K)
Rotational constants (GHz): 0.792, 0.317, 0.272

**C[Si](C)(C[N+](=O)[O-])[C@@H]1CCCN[C@@H]2CCCC[C@H]12, C13H26N2O2Si**

Harmonic vibrations (cm^-1): 34, 45, 57, 78, 93, 104, 114, 124, 125, 164, 178, 182, 187, 191, 233, 251, 273, 283, 304, 332, 340, 374, 395, 474, 478, 491, 544, 571, 615, 646, 664, 695, 711, 718, 733, 758, 764, 774, 796, 798, 829, 844, 856, 870, 878, 883, 896, 929, 944, 946, 989, 1002, 1016, 1052, 1061, 1078, 1092, 1109, 1124, 1147, 1171, 1175, 1189, 1197, 1217, 1219, 1262, 1276, 1283, 1291, 1297, 1301, 1304, 1331, 1338, 1350, 1353, 1373, 1380, 1388, 1390, 1396, 1403, 1405, 1410, 1432, 1451, 1458, 1462, 1468, 1470, 1478, 1485, 1490, 1493, 1498, 1504, 1506, 1514, 1589, 2917, 2962, 2976, 2988, 3009, 3019, 3027, 3028, 3029, 3034, 3035, 3039, 3060, 3067, 3072, 3077, 3083, 3086, 3087, 3101, 3110, 3112, 3114, 3126, 3162, 3530
Zero-point energy: 1017.3 kJ/mol
Entropy at 298.15 K (vibrations below 60 cm^-1 counted as 60): 601.0 J/(mol K)
Rotational constants (GHz): 0.604, 0.274, 0.220

**C[Si](C)(C[N+](=O)[O-])OCC[C@@H]1CO[C@@H]2CCS[C@@H]12, C11H21NO4SSi**

Harmonic vibrations (cm^-1): 8, 33, 37, 49, 70, 91, 94, 106, 114, 124, 145, 158, 166, 184, 191, 204, 214, 261, 288, 296, 327, 354, 450, 461, 469, 479, 494, 546, 564, 646, 660, 685, 692, 717, 732, 746, 766, 782, 797, 832, 843, 861, 874, 905, 925, 940, 947, 974, 984, 995, 1015, 1037, 1081, 1102, 1108, 1150, 1152, 1173, 1179, 1206, 1207, 1220, 1229, 1238, 1255, 1283, 1288, 1296, 1303, 1313, 1314, 1342, 1361, 1375, 1390, 1407, 1421, 1426, 1434, 1453, 1456, 1459, 1466, 1471, 1477, 1493, 1509, 1521, 1524, 1591, 2972, 2999, 3023, 3025, 3030, 3037, 3040, 3061, 3063, 3069, 3075, 3080, 3084, 3098, 3114, 3117, 3119, 3123, 3126, 3140, 3149
Zero-point energy: 846.6 kJ/mol
Entropy at 298.15 K (vibrations below 60 cm^-1 counted as 60): 624.4 J/(mol K)
Rotational constants (GHz): 0.517, 0.227, 0.213